Calculated heats of reaction (gas phase, 298.15 K, from a machine-learned potential, ±0.6 kcal/mol):

reaction	type	ΔH (kcal/mol)
C=C(C)C(C)Br + chlorine (ClCl) → C=C(CCl)C(C)Br + hydrogen chloride (Cl)	chlorination of a saturated carbon	-27.3
C=C(C)C(C)Br + bromine (BrBr) → CC(Br)C(C)(Br)CBr	addition of bromine to the C=C bond	-27.3
C=C(C)C(C)Br + hydrogen bromide (Br) → CC(Br)C(C)(C)Br	addition of hydrogen bromide to the C=C bond	-18.3
C=C(C)C(C)Br + chlorine (ClCl) → C=C(C)C(Br)CCl + hydrogen chloride (Cl)	chlorination of a saturated carbon	-27.9
C[Si](C)(C)OC=CS + hydrogen ([H][H]) → C[Si](C)(C)OCCS	hydrogenation of the C=C bond	-24.8
C[Si](C)(C)OC=CS + hydrogen bromide (Br) → C[Si](C)(C)OCC(S)Br	addition of hydrogen bromide to the C=C bond	-11.0
C[Si](C)(C)OC=CS + hydrogen bromide (Br) → C[Si](C)(C)OC(Br)CS	addition of hydrogen bromide to the C=C bond	-17.2
C[Si](C)(C)OC=CS + hydrogen chloride (Cl) → C[Si](C)(C)OCC(S)Cl	addition of hydrogen chloride to the C=C bond	-8.9
N#CC=CC#N + hydrogen ([H][H]) → N#CCCC#N	hydrogenation of the C=C bond	-30.5
N#CC=CC#N + bromine (BrBr) → N#CC(Br)C(Br)C#N	addition of bromine to the C=C bond	-14.7
N#CC=CC#N + methane (C) → hydrogen cyanide (C#N) + CC=CC#N	exchange of groups with methane	3.2
N#CC=CC#N + 1,3-butadiene (C=CC=C) → N#CC1CC=CCC1C#N	Diels-Alder reaction with 1,3-butadiene	-41.2
Fc1ccc(Br)s1 + hydrogen chloride (Cl) → Fc1ccc(Cl)s1 + hydrogen bromide (Br)	exchange of bromine for chlorine	1.7
Fc1ccc(Br)s1 + nitric acid (O[N+](=O)[O-]) → O=[N+]([O-])c1cc(F)sc1Br + water (O)	nitration of the aromatic ring with nitric acid	-23.9
Fc1ccc(Br)s1 + chlorine (ClCl) → Fc1cc(Cl)c(Br)s1 + hydrogen chloride (Cl)	chlorination of the aromatic ring	-26.5
Fc1ccc(Br)s1 + nitric acid (O[N+](=O)[O-]) → O=[N+]([O-])c1cc(Br)sc1F + water (O)	nitration of the aromatic ring with nitric acid	-23.3
NC1C=C1C1CCC1 + hydrogen bromide (Br) → NC1C(Br)C1C1CCC1	addition of hydrogen bromide to the C=C bond	-36.1
NC1C=C1C1CCC1 + hydrogen bromide (Br) → NC1CC1(Br)C1CCC1	addition of hydrogen bromide to the C=C bond	-38.0
NC1C=C1C1CCC1 + water (O) → NC1CC1(O)C1CCC1	addition of water to the C=C bond	-33.9
NC1C=C1C1CCC1 + chlorine (ClCl) → NC1(Cl)C=C1C1CCC1 + hydrogen chloride (Cl)	chlorination of a saturated carbon	-36.7
O=C(O)c1ccncn1 → pyrimidine (c1cncnc1) + carbon dioxide (O=C=O)	loss of carbon dioxide	-4.7
O=C(O)c1ccncn1 + nitric acid (O[N+](=O)[O-]) → O=C(O)c1cc([N+](=O)[O-])ncn1 + water (O)	nitration of the aromatic ring with nitric acid	-23.9
O=C(O)c1ccncn1 + methanol (CO) → COC(=O)c1ccncn1 + water (O)	esterification with methanol	-2.4
CC#CC=S + hydrogen ([H][H]) → CC=CC=S	hydrogenation of the C#C bond to C=C	-43.8
CC#CC=S + methane (C) → C#CC=S + ethane (CC)	exchange of groups with methane	8.7
CC#CC=S + chlorine (ClCl) → S=CC#CCCl + hydrogen chloride (Cl)	chlorination of a saturated carbon	-23.0
Cc1ncc(CO)s1 + nitric acid (O[N+](=O)[O-]) → Cc1nc([N+](=O)[O-])c(CO)s1 + water (O)	nitration of the aromatic ring with nitric acid	-28.1
Cc1ncc(CO)s1 + chlorine (ClCl) → Cc1nc(Cl)c(CO)s1 + hydrogen chloride (Cl)	chlorination of the aromatic ring	-28.3
Cc1ncc(CO)s1 + methane (C) → methanol (CO) + Cc1cnc(C)s1	exchange of groups with methane	4.5
Cc1ncc(CO)s1 + chlorine (ClCl) → Cc1ncc(C(O)Cl)s1 + hydrogen chloride (Cl)	chlorination of a saturated carbon	-30.9